# Calculated bonds broken and formed (isolated molecules, 298.15 K, bond dissociation enthalpies in kJ/mol, machine-learned potential, ±2 kJ/mol)

COC(=O)CC1CC1 + chlorine, ClCl -> COC(=O)C(Cl)C1CC1 + hydrogen chloride, Cl
Broken: C-H in COC(=O)CC1CC1 377.5, Cl-Cl in chlorine, ClCl 242.0
Formed: C-Cl in COC(=O)C(Cl)C1CC1 301.2, H-Cl in hydrogen chloride, Cl 431.1
ΔH = 619.5 - 732.3 = -112.8 kJ/mol

NC(O)C(O)C=O + chlorine, ClCl -> O=CC(O)Cl + NC(O)Cl
Broken: C-C in NC(O)C(O)C=O 292.0, Cl-Cl in chlorine, ClCl 242.0
Formed: C-Cl in O=CC(O)Cl 272.7, C-Cl in NC(O)Cl 352.9
ΔH = 534.0 - 625.6 = -91.6 kJ/mol

CC(=O)CCON=O + chloromethane, CCl -> acetone, CC(C)=O + O=NOCCCl
Broken: C-C in CC(=O)CCON=O 352.2, C-Cl in chloromethane, CCl 349.7
Formed: C-C in acetone, CC(C)=O 352.2, C-Cl in O=NOCCCl 353.5
ΔH = 701.9 - 705.7 = -3.8 kJ/mol

CNc1nscc1Cl + bromine, BrBr -> CNBr + Clc1csnc1Br
Broken: N-C in CNc1nscc1Cl 445.1, Br-Br in bromine, BrBr 192.5
Formed: N-Br in CNBr 207.0, C-Br in Clc1csnc1Br 335.2
ΔH = 637.6 - 542.2 = 95.4 kJ/mol